Tautomers (computed, gas phase, 298.15 K, machine-learned potential, ±0.5 kcal/mol)

tautomer A              tautomer B              ΔH (A to B) (kcal/mol)  ΔG (A to B) (kcal/mol)  B at equilibrium (%)
CC(C)(C)COC(=O)C(N)Br   CC(C)(C)COC(O)C(=N)Br   21.4                    21.1                    <1
CC(C)(C)COC(=O)C(N)Br   CC(C)(C)COC(O)=C(N)Br   29.0                    28.8                    <1
CC(C)(C)COC(=O)C(N)C#N  CC(C)(C)COC(O)C(=N)C#N  20.1                    20.3                    <1
CC(C)(C)COC(=O)C(N)C#N  CC(C)(C)COC(O)=C(N)C#N  13.5                    13.9                    <1